**Deprotonation enthalpies, calculated (isolated molecules, 298.15 K, from a machine-learned potential, ±3 kJ/mol)**

CC(C)c1cnnc(OCOB(O)Cc2nnon2)n1:

{"ion_formed": "CC(C)c1cnnc(OCOB([O-])Cc2nnon2)n1", "atom": "O", "deprotonation_enthalpy_kj_per_mol": 1408}

CC(C)c1n[nH]nc1F:

{"ion_formed": "CC(C)c1n[n-]nc1F", "atom": "N", "deprotonation_enthalpy_kj_per_mol": 1423}

CC(C)c1nc(C=COC(F)(F)F)nnc1S:

{"ion_formed": "CC(C)c1nc(C=COC(F)(F)F)nnc1[S-]", "atom": "S", "deprotonation_enthalpy_kj_per_mol": 1351}

CC(C)c1nc(S(C)(=O)=O)cc(C(N)=O)c1NOC(F)(F)F:

{"ion_formed": "CC(C)c1nc(S(C)(=O)=O)cc(C(N)=O)c1[N-]OC(F)(F)F", "atom": "N", "deprotonation_enthalpy_kj_per_mol": 1342}
{"ion_formed": "CC(C)c1nc(S(C)(=O)=O)cc(C([NH-])=O)c1NOC(F)(F)F", "atom": "N", "deprotonation_enthalpy_kj_per_mol": 1375}
{"ion_formed": "[CH2-]S(=O)(=O)c1cc(C(N)=O)c(NOC(F)(F)F)c(C(C)C)n1", "atom": "C", "deprotonation_enthalpy_kj_per_mol": 1480}

CC(C)c1ncc(CCC(C=O)c2cccc3c2CCC3)s1:

{"ion_formed": "CC(C)c1ncc(CC[C-](C=O)c2cccc3c2CCC3)s1", "atom": "C", "deprotonation_enthalpy_kj_per_mol": 1451}